# Reaction enthalpies from bond strengths, computed (isolated molecules, 298.15 K, bond dissociation enthalpies in kJ/mol, from a machine-learned potential, ±2 kJ/mol)

NC(=O)Nc1ccc(F)cc1 + ClCl (chlorine) -> NC(=O)Nc1ccc(F)c(Cl)c1 + Cl (hydrogen chloride); broken C-H in NC(=O)Nc1ccc(F)cc1 481.2, Cl-Cl in ClCl (chlorine) 242.0; formed C-Cl in NC(=O)Nc1ccc(F)c(Cl)c1 403.7, H-Cl in Cl (hydrogen chloride) 431.1; ΔH 723.2 - 834.8 = -111.6 kJ/mol